# Computed conformers (gas phase, atoms numbered as in the SMILES, hydrogens last, machine-learned potential, ±0.004 eV)

## O=CC[C@H](Cc1cccs1)[C@H]1CO1

conformer: shape, relative energy (eV)
1: O1-C2-C3-C4 -3°; C2-C3-C4-C5 -72°; C3-C4-C5-C6 176°; C4-C5-C6-C7 105°; C3-C4-C11-C12 -141°, 0.000
2: O1-C2-C3-C4 -121°; C2-C3-C4-C5 -157°; C3-C4-C5-C6 60°; C4-C5-C6-C7 -113°; C3-C4-C11-C12 -14°, 0.053
3: O1-C2-C3-C4 -134°; C2-C3-C4-C5 -175°; C3-C4-C5-C6 174°; C4-C5-C6-C7 -76°; C3-C4-C11-C12 -144°, 0.077
4: O1-C2-C3-C4 -90°; C2-C3-C4-C5 66°; C3-C4-C5-C6 63°; C4-C5-C6-C7 -97°; C3-C4-C11-C12 -134°, 0.077
5: O1-C2-C3-C4 111°; C2-C3-C4-C5 -172°; C3-C4-C5-C6 176°; C4-C5-C6-C7 -74°; C3-C4-C11-C12 -145°, 0.080

## O=CC[C@H](Cc1cccs1)c1ccccc1

1: O1-C2-C3-C4 -4°; C2-C3-C4-C5 -68°; C3-C4-C5-C6 -58°; C4-C5-C6-C7 -82°; C3-C4-C11-C12 33°, 0.000
2: O1-C2-C3-C4 11°; C2-C3-C4-C5 -165°; C3-C4-C5-C6 63°; C4-C5-C6-C7 -110°; C3-C4-C11-C12 -112°, 0.010
3: O1-C2-C3-C4 -4°; C2-C3-C4-C5 -69°; C3-C4-C5-C6 -57°; C4-C5-C6-C7 99°; C3-C4-C11-C12 -158°, 0.011
4: O1-C2-C3-C4 10°; C2-C3-C4-C5 -165°; C3-C4-C5-C6 177°; C4-C5-C6-C7 98°; C3-C4-C11-C12 62°, 0.024
5: O1-C2-C3-C4 -136°; C2-C3-C4-C5 179°; C3-C4-C5-C6 177°; C4-C5-C6-C7 99°; C3-C4-C11-C12 -138°, 0.030

## O=CC[C@H](Cc1ccncc1)B(O)O

1: O1-C2-C3-C4 -6°; C2-C3-C4-C5 179°; C3-C4-C5-C6 177°; C4-C5-C6-C7 -82°; C3-C4-B12-O13 -139°, 0.000
2: O1-C2-C3-C4 -5°; C2-C3-C4-C5 176°; C3-C4-C5-C6 59°; C4-C5-C6-C7 -106°; C3-C4-B12-O13 -141°, 0.007
3: O1-C2-C3-C4 -6°; C2-C3-C4-C5 -72°; C3-C4-C5-C6 174°; C4-C5-C6-C7 94°; C3-C4-B12-O13 59°, 0.049

## O=CC[C@H](Cc1ccncc1)C(=O)O

1: O1-C2-C3-C4 3°; C2-C3-C4-C5 -173°; C3-C4-C5-C6 64°; C4-C5-C6-C7 70°; C3-C4-C12-O13 26°, 0.000
2: O1-C2-C3-C4 -6°; C2-C3-C4-C5 -74°; C3-C4-C5-C6 168°; C4-C5-C6-C7 100°; C3-C4-C12-O13 97°, 0.016
3: O1-C2-C3-C4 1°; C2-C3-C4-C5 63°; C3-C4-C5-C6 52°; C4-C5-C6-C7 -105°; C3-C4-C12-O13 -24°, 0.030
4: O1-C2-C3-C4 5°; C2-C3-C4-C5 67°; C3-C4-C5-C6 55°; C4-C5-C6-C7 -107°; C3-C4-C12-O13 147°, 0.031
5: O1-C2-C3-C4 0°; C2-C3-C4-C5 -176°; C3-C4-C5-C6 63°; C4-C5-C6-C7 69°; C3-C4-C12-O13 -156°, 0.056

## O=CCC(Cl)CC=O

1: O1-C2-C3-C4 0°; C2-C3-C4-Cl5 -170°; C3-C4-C6-C7 -167°; C4-C6-C7-O8 12°, 0.000
2: O1-C2-C3-C4 -10°; C2-C3-C4-Cl5 -67°; C3-C4-C6-C7 65°; C4-C6-C7-O8 1°, 0.002
3: O1-C2-C3-C4 -4°; C2-C3-C4-Cl5 168°; C3-C4-C6-C7 178°; C4-C6-C7-O8 144°, 0.008
4: O1-C2-C3-C4 -140°; C2-C3-C4-Cl5 -64°; C3-C4-C6-C7 -72°; C4-C6-C7-O8 -5°, 0.053
5: O1-C2-C3-C4 -98°; C2-C3-C4-Cl5 -65°; C3-C4-C6-C7 164°; C4-C6-C7-O8 -14°, 0.057